Bond lengths and angles (calculated, isolated molecules, atoms numbered as in the SMILES, hydrogens last)

**C[P@@](CS)[C@@H]1CC[C@@H](OC(F)(F)F)CNC1**

| bond | length (Å) |
| --- | --- |
| C1-P2 | 1.837 |
| P2-C3 | 1.847 |
| C3-S4 | 1.820 |
| P2-C5 | 1.852 |
| C5-C6 | 1.534 |
| C6-C7 | 1.529 |
| C7-C8 | 1.515 |
| C8-O9 | 1.455 |
| O9-C10 | 1.330 |
| C10-F11 | 1.322 |
| C10-F12 | 1.341 |
| C10-F13 | 1.343 |
| C8-C14 | 1.521 |
| C14-N15 | 1.455 |
| N15-C16 | 1.456 |
| C16-C5 | 1.535 |
| C1-H17 | 1.090 |
| C1-H18 | 1.090 |
| C1-H19 | 1.089 |
| C3-H20 | 1.090 |
| C3-H21 | 1.088 |
| S4-H22 | 1.338 |
| C5-H23 | 1.094 |
| C6-H24 | 1.092 |
| C6-H25 | 1.091 |
| C7-H26 | 1.093 |
| C7-H27 | 1.091 |
| C8-H28 | 1.090 |
| C14-H29 | 1.089 |
| C14-H30 | 1.097 |
| N15-H31 | 1.008 |
| C16-H32 | 1.094 |
| C16-H33 | 1.098 |

| angle | value (degrees) |
| --- | --- |
| C1-P2-C3 | 99.9 |
| C1-P2-C5 | 100.4 |
| C3-P2-C5 | 101.5 |
| P2-C3-S4 | 115.0 |
| P2-C5-C6 | 110.4 |
| P2-C5-C16 | 108.3 |
| C6-C5-C16 | 113.5 |
| C5-C6-C7 | 112.6 |
| C6-C7-C8 | 115.1 |
| C7-C8-O9 | 106.2 |
| C7-C8-C14 | 115.5 |
| O9-C8-C14 | 108.0 |
| C8-O9-C10 | 115.6 |
| O9-C10-F11 | 108.8 |

**C[P@@](CS)[C@H]1CC[C@@H](OC(F)(F)F)CNC1**

| bond | length (Å) |
| --- | --- |
| C1-P2 | 1.836 |
| P2-C3 | 1.848 |
| C3-S4 | 1.814 |
| P2-C5 | 1.857 |
| C5-C6 | 1.533 |
| C6-C7 | 1.528 |
| C7-C8 | 1.515 |
| C8-O9 | 1.460 |
| O9-C10 | 1.332 |
| C10-F11 | 1.321 |
| C10-F12 | 1.341 |
| C10-F13 | 1.341 |
| C8-C14 | 1.524 |
| C14-N15 | 1.449 |
| N15-C16 | 1.453 |
| C16-C5 | 1.542 |
| C1-H17 | 1.088 |
| C1-H18 | 1.092 |
| C1-H19 | 1.089 |
| C3-H20 | 1.088 |
| C3-H21 | 1.092 |
| S4-H22 | 1.339 |
| C5-H23 | 1.097 |
| C6-H24 | 1.092 |
| C6-H25 | 1.092 |
| C7-H26 | 1.094 |
| C7-H27 | 1.091 |
| C8-H28 | 1.090 |
| C14-H29 | 1.091 |
| C14-H30 | 1.092 |
| N15-H31 | 1.009 |
| C16-H32 | 1.093 |
| C16-H33 | 1.092 |

| angle | value (degrees) |
| --- | --- |
| C1-P2-C3 | 98.6 |
| C1-P2-C5 | 100.0 |
| C3-P2-C5 | 99.8 |
| P2-C3-S4 | 111.9 |
| P2-C5-C6 | 109.4 |
| P2-C5-C16 | 109.4 |
| C6-C5-C16 | 113.1 |
| C5-C6-C7 | 113.0 |
| C6-C7-C8 | 115.6 |
| C7-C8-O9 | 107.7 |
| C7-C8-C14 | 116.5 |
| O9-C8-C14 | 105.7 |
| C8-O9-C10 | 115.6 |
| O9-C10-F11 | 108.7 |

**C[P@@]([C@@H]1CCSC[C@H]1O[C@@H]1CCc2[nH]nnc21)[C@@H](O)S(C)(=O)=O**

| bond | length (Å) |
| --- | --- |
| C1-P2 | 1.837 |
| P2-C3 | 1.874 |
| C3-C4 | 1.533 |
| C4-C5 | 1.521 |
| C5-S6 | 1.803 |
| S6-C7 | 1.800 |
| C7-C8 | 1.523 |
| C8-O9 | 1.437 |
| O9-C10 | 1.443 |
| C10-C11 | 1.558 |
| C11-C12 | 1.560 |
| C12-C13 | 1.489 |
| C13:N14 | 1.343 |
| N14:N15 | 1.361 |
| N15:N16 | 1.301 |
| N16:C17 | 1.359 |
| P2-C18 | 1.880 |
| C18-O19 | 1.397 |
| C18-S20 | 1.814 |
| S20-C21 | 1.767 |
| S20=O22 | 1.438 |
| S20=O23 | 1.440 |
| C8-C3 | 1.532 |
| C17-C10 | 1.491 |
| C17:C13 | 1.359 |
| C1-H24 | 1.089 |
| C1-H25 | 1.087 |
| C1-H26 | 1.089 |
| C3-H27 | 1.093 |
| C4-H28 | 1.090 |
| C4-H29 | 1.094 |
| C5-H30 | 1.089 |
| C5-H31 | 1.091 |
| C7-H32 | 1.088 |
| C7-H33 | 1.091 |
| C8-H34 | 1.093 |
| C10-H35 | 1.087 |
| C11-H36 | 1.086 |
| C11-H37 | 1.089 |
| C12-H38 | 1.089 |
| C12-H39 | 1.091 |
| N14-H40 | 1.004 |
| C18-H41 | 1.095 |
| O19-H42 | 0.974 |
| C21-H43 | 1.083 |
| C21-H44 | 1.087 |
| C21-H45 | 1.088 |

| angle | value (degrees) |
| --- | --- |
| C1-P2-C3 | 104.3 |
| C1-P2-C18 | 101.6 |
| C3-P2-C18 | 100.8 |
| P2-C3-C4 | 110.7 |
| P2-C3-C8 | 108.5 |
| C4-C3-C8 | 111.4 |
| C3-C4-C5 | 113.3 |
| C4-C5-S6 | 112.6 |
| C5-S6-C7 | 96.2 |
| S6-C7-C8 | 112.1 |
| C7-C8-O9 | 107.2 |
| C7-C8-C3 | 111.6 |
| O9-C8-C3 | 109.1 |
| C8-O9-C10 | 118.9 |

**C[P@@]([C@H]1CCSC[C@@H]1O[C@@H]1CCc2[nH]nnc21)[C@H](O)S(C)(=O)=O**

| bond | length (Å) |
| --- | --- |
| C1-P2 | 1.838 |
| P2-C3 | 1.875 |
| C3-C4 | 1.530 |
| C4-C5 | 1.523 |
| C5-S6 | 1.803 |
| S6-C7 | 1.801 |
| C7-C8 | 1.523 |
| C8-O9 | 1.426 |
| O9-C10 | 1.429 |
| C10-C11 | 1.542 |
| C11-C12 | 1.558 |
| C12-C13 | 1.489 |
| C13:N14 | 1.337 |
| N14:N15 | 1.358 |
| N15:N16 | 1.312 |
| N16:C17 | 1.352 |
| P2-C18 | 1.886 |
| C18-O19 | 1.397 |
| C18-S20 | 1.810 |
| S20-C21 | 1.765 |
| S20=O22 | 1.440 |
| S20=O23 | 1.436 |
| C8-C3 | 1.531 |
| C17-C10 | 1.495 |
| C17:C13 | 1.365 |
| C1-H24 | 1.086 |
| C1-H25 | 1.090 |
| C1-H26 | 1.091 |
| C3-H27 | 1.099 |
| C4-H28 | 1.090 |
| C4-H29 | 1.094 |
| C5-H30 | 1.092 |
| C5-H31 | 1.089 |
| C7-H32 | 1.090 |
| C7-H33 | 1.092 |
| C8-H34 | 1.092 |
| C10-H35 | 1.092 |
| C11-H36 | 1.087 |
| C11-H37 | 1.090 |
| C12-H38 | 1.088 |
| C12-H39 | 1.091 |
| N14-H40 | 1.008 |
| C18-H41 | 1.093 |
| O19-H42 | 0.972 |
| C21-H43 | 1.088 |
| C21-H44 | 1.085 |
| C21-H45 | 1.086 |

| angle | value (degrees) |
| --- | --- |
| C1-P2-C3 | 98.1 |
| C1-P2-C18 | 99.0 |
| C3-P2-C18 | 101.0 |
| P2-C3-C4 | 115.6 |
| P2-C3-C8 | 111.5 |
| C4-C3-C8 | 113.1 |
| C3-C4-C5 | 112.7 |
| C4-C5-S6 | 112.0 |
| C5-S6-C7 | 96.5 |
| S6-C7-C8 | 113.0 |
| C7-C8-O9 | 107.8 |
| C7-C8-C3 | 112.2 |
| O9-C8-C3 | 106.8 |
| C8-O9-C10 | 116.4 |

**CC(C)(C)[C@@H]1CCC(=O)[C@@H](c2ccccc2)C1**

| bond | length (Å) |
| --- | --- |
| C1-C2 | 1.531 |
| C2-C3 | 1.529 |
| C2-C4 | 1.531 |
| C2-C5 | 1.550 |
| C5-C6 | 1.530 |
| C6-C7 | 1.532 |
| C7-C8 | 1.507 |
| C8=O9 | 1.212 |
| C8-C10 | 1.521 |
| C10-C11 | 1.522 |
| C11:C12 | 1.394 |
| C12:C13 | 1.393 |
| C13:C14 | 1.389 |
| C14:C15 | 1.391 |
| C15:C16 | 1.389 |
| C10-C17 | 1.534 |
| C17-C5 | 1.533 |
| C16:C11 | 1.398 |
| C1-H18 | 1.092 |
| C1-H19 | 1.089 |
| C1-H20 | 1.090 |
| C3-H21 | 1.090 |
| C3-H22 | 1.091 |
| C3-H23 | 1.090 |
| C4-H24 | 1.092 |
| C4-H25 | 1.089 |
| C4-H26 | 1.091 |
| C5-H27 | 1.097 |
| C6-H28 | 1.094 |
| C6-H29 | 1.088 |
| C7-H30 | 1.094 |
| C7-H31 | 1.088 |
| C10-H32 | 1.092 |
| C12-H33 | 1.081 |
| C13-H34 | 1.081 |
| C14-H35 | 1.081 |
| C15-H36 | 1.081 |
| C16-H37 | 1.083 |
| C17-H38 | 1.089 |
| C17-H39 | 1.093 |

| angle | value (degrees) |
| --- | --- |
| C1-C2-C3 | 108.8 |
| C1-C2-C4 | 107.5 |
| C1-C2-C5 | 109.8 |
| C3-C2-C4 | 108.9 |
| C3-C2-C5 | 112.3 |
| C4-C2-C5 | 109.5 |
| C2-C5-C6 | 114.1 |
| C2-C5-C17 | 113.2 |
| C6-C5-C17 | 108.4 |
| C5-C6-C7 | 111.2 |
| C6-C7-C8 | 111.1 |
| C7-C8-O9 | 122.8 |
| C7-C8-C10 | 115.2 |
| O9-C8-C10 | 122.0 |

**CN(C)CCC(C)(C)C**

| bond | length (Å) |
| --- | --- |
| C1-N2 | 1.452 |
| N2-C3 | 1.451 |
| N2-C4 | 1.458 |
| C4-C5 | 1.522 |
| C5-C6 | 1.536 |
| C6-C7 | 1.528 |
| C6-C8 | 1.528 |
| C6-C9 | 1.528 |
| C1-H10 | 1.103 |
| C1-H11 | 1.087 |
| C1-H12 | 1.089 |
| C3-H13 | 1.102 |
| C3-H14 | 1.089 |
| C3-H15 | 1.089 |
| C4-H16 | 1.091 |
| C4-H17 | 1.104 |
| C5-H18 | 1.093 |
| C5-H19 | 1.094 |
| C7-H20 | 1.091 |
| C7-H21 | 1.091 |
| C7-H22 | 1.090 |
| C8-H23 | 1.091 |
| C8-H24 | 1.091 |
| C8-H25 | 1.091 |
| C9-H26 | 1.090 |
| C9-H27 | 1.091 |
| C9-H28 | 1.091 |

| angle | value (degrees) |
| --- | --- |
| C1-N2-C3 | 109.5 |
| C1-N2-C4 | 111.5 |
| C3-N2-C4 | 109.7 |
| N2-C4-C5 | 112.8 |
| C4-C5-C6 | 115.3 |
| C5-C6-C7 | 110.8 |
| C5-C6-C8 | 107.8 |
| C5-C6-C9 | 111.0 |
| C7-C6-C8 | 109.0 |
| C7-C6-C9 | 109.5 |
| C8-C6-C9 | 108.6 |